Calculated positions (Å) and forces (eV/Å, ±0.009), a distorted molecule. Atoms in the order of the SMILES, hydrogens last

COC(=O)[C@H](O)/C=C/c1ccco1:

Energy above the relaxed shape: 0.374 eV

atom,x (Å),y (Å),z (Å),Fx (eV/Å),Fy (eV/Å),Fz (eV/Å)
C1,-2.413,0.398,-3.057,1.896,-1.201,-1.023
O2,-1.228,-0.128,-2.366,-0.627,-0.565,0.534
C3,-1.461,-1.275,-1.657,1.860,1.600,-1.262
O4,-2.493,-1.850,-1.643,-1.723,-0.866,0.223
C5,-0.211,-1.771,-0.951,-0.001,0.689,0.717
O6,-0.409,-3.091,-0.520,-1.306,-0.366,-0.213
C7,0.052,-0.847,0.239,-1.365,-1.764,-0.401
C8,1.135,-0.122,0.351,1.315,0.811,-0.963
C9,1.397,0.750,1.450,2.462,0.878,-0.845
C10,2.472,1.585,1.700,1.131,-0.578,-1.216
C11,2.273,2.167,2.961,-2.026,-0.868,0.688
C12,1.063,1.641,3.399,0.820,0.978,0.150
O13,0.565,0.809,2.453,-1.830,-0.168,1.777
H14,-2.729,-0.379,-3.785,-0.036,0.726,0.460
H15,-2.038,1.293,-3.556,-0.278,-0.220,0.109
H16,-3.157,0.601,-2.345,-1.051,0.299,0.743
H17,0.635,-1.721,-1.645,-0.155,-0.004,0.080
H18,-1.377,-3.294,-0.645,1.340,0.354,0.137
H19,-0.668,-0.913,1.056,0.055,0.096,-0.255
H20,1.866,-0.108,-0.477,-0.358,0.039,0.623
H21,3.387,1.666,1.087,-0.902,0.013,0.326
H22,2.859,2.859,3.507,0.476,0.382,0.200
H23,0.453,1.827,4.286,0.302,-0.266,-0.585